**Conformers, calculated (isolated molecules, atoms numbered as in the SMILES, hydrogens last, from a machine-learned potential, ±0.1 kcal/mol)**

CC(C)(C)/C(O)=C\C(=O)COc1ccccc1:

conformer	shape	ΔE (kcal/mol)
1	C1-C2-C5-O6 2°; C2-C5-O6-H27 -180°; C5-C7-C8-O9 -6°; C7-C8-C10-O11 -25°; C8-C10-O11-C12 -71°	0.00
2	C1-C2-C5-O6 1°; C2-C5-O6-H27 180°; C5-C7-C8-O9 -2°; C7-C8-C10-O11 0°; C8-C10-O11-C12 -179°	1.22
3	C1-C2-C5-O6 6°; C2-C5-O6-H27 -3°; C5-C7-C8-O9 -12°; C7-C8-C10-O11 -30°; C8-C10-O11-C12 -67°	1.23

CC(C)(C)/C(O)=C/C(=O)CS:

conformer	shape	ΔE (kcal/mol)
1	C1-C2-C5-O6 57°; C2-C5-O6-H21 180°; C5-C7-C8-O9 -1°; C7-C8-C10-S11 -86°; C8-C10-S11-H25 -59°; hydrogen bond O6-H···O9 1.64 Å	0.00
2	C1-C2-C5-O6 -59°; C2-C5-O6-H21 180°; C5-C7-C8-O9 1°; C7-C8-C10-S11 81°; C8-C10-S11-H25 -68°; hydrogen bond O6-H···O9 1.64 Å	0.92
3	C1-C2-C5-O6 -59°; C2-C5-O6-H21 180°; C5-C7-C8-O9 1°; C7-C8-C10-S11 55°; C8-C10-S11-H25 -177°; hydrogen bond O6-H···O9 1.64 Å	1.77